Electron affinities of radicals (calculated, isolated molecules, 298.15 K, from a machine-learned potential, ±0.6 kcal/mol)

radical: anion | electron affinity (kcal/mol)
COc1ccc2nc([O])[nH]c2c1: COc1ccc2nc([O-])[nH]c2c1 | 57.3
[CH2]S(=O)(=O)CC(=O)C=CCC(C)(C)C: [CH2-]S(=O)(=O)CC(=O)C=CCC(C)(C)C | 59.0
COc1ccc2c(c1)[N]C(O)=N2: COc1ccc2nc(O)[n-]c2c1 | 63.3
CC(C)(C)CC=CC(=O)[CH]S(C)(=O)=O: CC(C)(C)CC=CC(=O)[CH-]S(C)(=O)=O | 75.7